**Enthalpies of isomers, calculated (gas phase, 298.15 K)**

**C9H21N3O (±1 kJ/mol)**

isomer	ΔH relative to the lowest isomer listed (kJ/mol)
NC[C@H]1CCCCC[C@@](O)(CN)N1	0
NC[C@H]1CCCCC[C@](O)(CN)N1	5

**C10H5F6NO2 (±1.2 kJ/mol)**

isomer	ΔH relative to the lowest isomer listed (kJ/mol)
O=Cc1c(C(F)(F)F)ccc(C(F)(F)F)c1/C=N/O	0
O=Cc1c(C(F)(F)F)ccc(C(F)(F)F)c1/C=N\O	0

**C15H25N5O3S (±1.4 kJ/mol)**

isomer	ΔH relative to the lowest isomer listed (kJ/mol)
CO[C@]1([C@](C)(O)[C@H]2CCC[C@@H]3S[C@@H](N)[C@H]23)C[C@H](NO)c2n[nH]nc21	0
CO[C@]1([C@](C)(O)[C@@H]2CCC[C@H]3S[C@H](N)[C@@H]32)C[C@@H](NO)c2n[nH]nc21	40
CO[C@]1([C@](C)(O)[C@@H]2CCC[C@H]3S[C@H](N)[C@H]32)C[C@@H](NO)c2n[nH]nc21	2
CO[C@]1([C@](C)(O)[C@H]2CCC[C@@H]3S[C@H](N)[C@@H]23)C[C@@H](NO)c2n[nH]nc21	32

**C6H9BN2O3 (±2 kJ/mol)**

isomer	ΔH relative to the lowest isomer listed (kJ/mol)
NNc1c(O)cccc1B(O)O	143
CCC(=O)c1nc[nH]c1B(O)O	0
OCCOB(O)c1cnccn1	165
OCCc1cc(B(O)O)ncn1	71
CCOc1ccc(B(O)O)nn1	163
OCCc1ncncc1B(O)O	100
CC(=O)Nc1ccc(B(O)O)[nH]1	6